Computed proton affinities (isolated molecules, 298.15 K, from a machine-learned potential, ±0.5 kcal/mol)

c1ccc(C2=NCCO2)cc1:

ion formed: atom | proton affinity (kcal/mol)
c1ccc(C2=[NH+]CCO2)cc1: N | 228.6

c1ccc(OC2=NCCO2)cc1:

c1ccc(OC2=[NH+]CCO2)cc1: N | 229.0
c1ccc(OC2=NCC[OH+]2)cc1: O | 182.1
c1ccc([OH+]C2=NCCO2)cc1: O | 178.9